Electron affinities of radicals (computed, gas phase, 298.15 K, from a machine-learned potential, ±0.5 kcal/mol)

radical                    anion                       electron affinity (kcal/mol)
[CH2]S(=O)(=O)c1cc(CF)on1  [CH2-]S(=O)(=O)c1cc(CF)on1  63.9